# Computed conformers of C=C[C@H](Br)S/C=C/c1ccc(Cl)cc1 (isolated molecules, atoms numbered as in the SMILES, hydrogens last, machine-learned potential, ±0.1 kcal/mol)

| conformer | shape | relative energy (kcal/mol) |
| --- | --- | --- |
| 1 | C1-C2-C3-Br4 -116°; C2-C3-S5-C6 -179°; C3-S5-C6-C7 141°; C6-C7-C8-C9 168° | 0.00 |
| 2 | C1-C2-C3-Br4 -115°; C2-C3-S5-C6 60°; C3-S5-C6-C7 -140°; C6-C7-C8-C9 13° | 0.14 |
| 3 | C1-C2-C3-Br4 -114°; C2-C3-S5-C6 59°; C3-S5-C6-C7 -142°; C6-C7-C8-C9 8° | 0.16 |
| 4 | C1-C2-C3-Br4 7°; C2-C3-S5-C6 57°; C3-S5-C6-C7 -151°; C6-C7-C8-C9 4° | 0.52 |